Conformers (calculated, gas phase, atoms numbered as in the SMILES, hydrogens last, machine-learned potential, ±0.1 kcal/mol):

OOC/C=C/S:

conformer: shape, energy above the lowest (kcal/mol)
- 1: H7-O1-O2-C3 -91°; O1-O2-C3-C4 72°; O2-C3-C4-C5 -110°; C4-C5-S6-H12 0°, 0.00
- 2: H7-O1-O2-C3 -92°; O1-O2-C3-C4 71°; O2-C3-C4-C5 -111°; C4-C5-S6-H12 -179°, 0.26
- 3: H7-O1-O2-C3 122°; O1-O2-C3-C4 66°; O2-C3-C4-C5 -120°; C4-C5-S6-H12 -1°, 0.86
- 4: H7-O1-O2-C3 -121°; O1-O2-C3-C4 -170°; O2-C3-C4-C5 -116°; C4-C5-S6-H12 -1°, 0.93
- 5: H7-O1-O2-C3 -120°; O1-O2-C3-C4 69°; O2-C3-C4-C5 110°; C4-C5-S6-H12 0°, 1.10

OOC/C=C\S:

- 1: H7-O1-O2-C3 -105°; O1-O2-C3-C4 74°; O2-C3-C4-C5 13°; C4-C5-S6-H12 -167°, 0.00
- 2: H7-O1-O2-C3 -95°; O1-O2-C3-C4 68°; O2-C3-C4-C5 20°; C4-C5-S6-H12 13°, 0.31
- 3: H7-O1-O2-C3 110°; O1-O2-C3-C4 64°; O2-C3-C4-C5 -140°; C4-C5-S6-H12 158°, 1.40
- 4: H7-O1-O2-C3 113°; O1-O2-C3-C4 172°; O2-C3-C4-C5 129°; C4-C5-S6-H12 -163°, 1.52
- 5: H7-O1-O2-C3 117°; O1-O2-C3-C4 -178°; O2-C3-C4-C5 -132°; C4-C5-S6-H12 165°, 1.88

COC(=O)[C@@H]1C[C@@]1(F)C(C)(C)CC(=O)[C@H]1SCCC[C@@H](P(C)C)S1:

- 1: C1-O2-C3-O4 3°; O2-C3-C5-C6 -157°; C6-C7-C9-C10 -81°; C7-C9-C12-C13 66°; C9-C12-C13-O14 48°, 0.00
- 2: C1-O2-C3-O4 -3°; O2-C3-C5-C6 5°; C6-C7-C9-C10 24°; C7-C9-C12-C13 56°; C9-C12-C13-O14 15°, 1.49
- 3: C1-O2-C3-O4 0°; O2-C3-C5-C6 -173°; C6-C7-C9-C10 31°; C7-C9-C12-C13 170°; C9-C12-C13-O14 80°, 3.27
- 4: C1-O2-C3-O4 -3°; O2-C3-C5-C6 7°; C6-C7-C9-C10 154°; C7-C9-C12-C13 176°; C9-C12-C13-O14 16°, 3.66
- 5: C1-O2-C3-O4 1°; O2-C3-C5-C6 -177°; C6-C7-C9-C10 37°; C7-C9-C12-C13 -63°; C9-C12-C13-O14 -52°, 4.47